# Enthalpies of isomers (calculated, isolated molecules, 298.15 K)

## C3H9NOSi (±0.3 kcal/mol)

| isomer | relative enthalpy (kcal/mol) |
| --- | --- |
| CC[SiH2]C(N)=O | 0.0 |
| CN(C=O)C[SiH3] | 17.0 |
| N[C@@H](C=O)C[SiH3] | 22.0 |
| COCC(=N)[SiH3] | 41.8 |
| COC/N=C/[SiH3] | 46.4 |

## C10H19N5O3 (±0.3 kcal/mol)

| isomer | relative enthalpy (kcal/mol) |
| --- | --- |
| NC[C@@H]1C[C@@]23CC[C@H](NN)[C@]2([N+](=O)[O-])N[C@H]3CO1 | 0.0 |
| NC[C@@H]1C[C@@]23CC[C@@H](NN)[C@@]2([N+](=O)[O-])N[C@H]3CO1 | 36.8 |
| NC[C@@H]1C[C@@]23CC[C@H](NN)[C@@]2([N+](=O)[O-])N[C@H]3CO1 | 37.9 |

## C8H12F2O3 (±0.6 kcal/mol)

| isomer | relative enthalpy (kcal/mol) |
| --- | --- |
| CC(=O)CC(=O)O[C@@H](C)CC(F)F | 0.0 |
| CO[C@@H]1C[C@@H](C(=O)O)[C@H](C(F)F)C1 | 3.5 |
| CC(=O)C[C@@H](O)CC(=O)CC(F)F | 9.3 |
| C=C[C@@H](COC)OC(=O)CC(F)F | 32.2 |

## C15H26ClN3OS2Si (±0.3 kcal/mol)

| isomer | relative enthalpy (kcal/mol) |
| --- | --- |
| COc1[nH]ncc1[Si@@](C)(CCl)CCC[C@@]12CCN[C@@H]1CSCS2 | 0.0 |
| COc1[nH]ncc1[Si@@](C)(CCl)CCC[C@]12CCN[C@H]1CSCS2 | 2.1 |
| COc1[nH]ncc1[Si@@](C)(CCl)CCC[C@]12CCN[C@@H]1CSCS2 | 2.5 |
| COc1[nH]ncc1[Si@@](C)(CCl)CCC[C@@]12CCN[C@H]1CSCS2 | 5.0 |